Calculated positions (Å), relaxed molecules. Atoms in the order of the SMILES, hydrogens last

21
C8H10N2O
C 1.356 1.748 -3.974
C 0.785 0.946 -3.278
C 0.097 0.001 -2.403
C 0.165 0.453 -0.948
C -0.559 -0.524 -0.044
O -1.096 -1.525 -0.483
N -0.598 -0.215 1.294
C 0.201 0.827 1.911
C -1.141 -1.216 2.184
C -0.072 -1.980 2.851
N 0.797 -2.531 3.377
H 1.858 2.445 -4.598
H -0.943 -0.100 -2.709
H 0.541 -0.988 -2.499
H -0.275 1.447 -0.845
H 1.205 0.539 -0.631
H 0.343 1.655 1.226
H -0.328 1.201 2.786
H 1.176 0.453 2.231
H -1.753 -0.740 2.950
H -1.756 -1.894 1.598

Bonds of each atom but hydrogen, with their lengths:
C1: C2 1.206, H12 1.062
C2: C1 1.206, C3 1.460
C3: C2 1.460, C4 1.525, H13 1.089, H14 1.088
C4: C3 1.525, C5 1.515, H15 1.092, H16 1.091
C5: C4 1.515, O6 1.218, N7 1.374
O6: C5 1.218
N7: C5 1.374, C8 1.451, C9 1.445
C8: N7 1.451, H17 1.084, H18 1.089, H19 1.092
C9: N7 1.445, C10 1.474, H20 1.090, H21 1.087
C10: C9 1.474, N11 1.156
N11: C10 1.156

Double bond: C5=O6
Triple bonds: C1#C2, C10#N11

SMILES: C#CCCC(=O)N(C)CC#N


16
C4H7NO3S
C -1.818 -1.800 -0.220
S -0.955 -0.722 0.856
O -1.851 -0.157 1.807
O 0.246 -1.338 1.322
O -0.578 0.379 -0.225
C 0.332 1.401 0.229
C 1.769 1.014 -0.078
C 1.980 0.821 -1.513
N 2.129 0.675 -2.650
H -2.648 -1.257 -0.659
H -2.178 -2.618 0.399
H -1.130 -2.161 -0.978
H 0.203 1.565 1.298
H 0.038 2.298 -0.307
H 2.024 0.097 0.447
H 2.432 1.805 0.271

Bonds of each atom but hydrogen, with their lengths:
C1: S2 1.751, H10 1.085, H11 1.087, H12 1.085
S2: C1 1.751, O3 1.424, O4 1.428, O5 1.588
O3: S2 1.424
O4: S2 1.428
O5: S2 1.588, C6 1.442
C6: O5 1.442, C7 1.520, H13 1.089, H14 1.086
C7: C6 1.520, C8 1.463, H15 1.087, H16 1.090
C8: C7 1.463, N9 1.156
N9: C8 1.156

Double bonds: S2=O3, S2=O4
Triple bond: C8#N9

SMILES: CS(=O)(=O)OCCC#N


29
C12H12N2O3
C -1.569 0.337 1.751
C -2.788 0.524 1.247
C -3.209 0.173 -0.155
C -2.215 -0.690 -0.851
N -1.561 -0.280 -1.863
C -0.654 -1.188 -2.449
O -0.973 -2.277 -2.858
C 0.749 -0.623 -2.568
C 1.275 -0.204 -1.221
C 1.744 -1.172 -0.330
C 2.189 -0.816 0.936
C 2.153 0.522 1.296
N 2.612 0.908 2.636
O 3.033 0.022 3.365
O 2.541 2.088 2.941
C 1.693 1.507 0.437
C 1.253 1.132 -0.824
H -0.766 -0.099 1.170
H -1.338 0.626 2.766
H -3.553 0.977 1.866
H -3.365 1.079 -0.742
H -4.162 -0.360 -0.115
H -2.048 -1.691 -0.444
H 0.707 0.238 -3.236
H 1.374 -1.391 -3.018
H 1.763 -2.211 -0.630
H 2.557 -1.548 1.637
H 1.679 2.536 0.761
H 0.880 1.883 -1.506

Bonds of each atom but hydrogen, with their lengths:
C1: C2 1.332, H18 1.083, H19 1.080
C2: C1 1.332, C3 1.505, H20 1.083
C3: C2 1.505, C4 1.489, H21 1.091, H22 1.093
C4: C3 1.489, N5 1.273, H23 1.093
N5: C4 1.273, C6 1.411
C6: N5 1.411, O7 1.206, C8 1.517
O7: C6 1.206
C8: C6 1.517, C9 1.506, H24 1.091, H25 1.088
C9: C8 1.506, C10 1.397, C17 1.394
C10: C9 1.397, C11 1.388, H26 1.082
C11: C10 1.388, C12 1.386, H27 1.078
C12: C11 1.386, N13 1.468, C16 1.386
N13: C12 1.468, O14 1.222, O15 1.221
O14: N13 1.222
O15: N13 1.221
C16: C12 1.386, C17 1.387, H28 1.079
C17: C9 1.394, C16 1.387, H29 1.081

Double bonds: C1=C2, C4=N5, C6=O7, N13=O14
Aromatic bonds: C9:C10, C9:C17, C10:C11, C11:C12, C12:C16, C16:C17

SMILES: C=CC/C=N/C(=O)Cc1ccc([N+](=O)[O-])cc1